Relaxed molecules, calculated positions (bohr). Atoms in no particular order

Positions:
H1 -3.456 0.193 5.606
C2 3.211 0.419 0.163
C3 -4.690 -2.317 0.108
H4 0.826 -1.640 -2.280
H5 -3.000 2.626 3.381
H6 5.123 3.773 -5.126
Si7 -1.619 -1.535 1.675
C8 3.855 2.875 -3.794
H9 -5.992 -3.166 1.464
F10 4.454 -1.823 0.836
H11 0.663 1.721 -5.940
H12 -0.413 1.440 5.119
H13 3.115 1.540 1.900
C14 4.812 1.743 -1.756
H15 1.488 -4.059 4.104
C16 -2.165 0.912 4.167
H17 6.827 1.738 -1.404
C18 1.077 2.972 -4.347
H19 -4.415 -3.675 -1.422
C20 -0.285 -4.452 3.137
H21 -1.613 -5.243 4.501
H22 -0.486 3.732 -0.678
C23 -0.490 2.191 -2.057
H24 -5.609 -0.651 -0.681
H25 0.091 -5.888 1.709
H26 -2.452 1.903 -2.618
C27 0.579 -0.202 -0.806
H28 0.558 4.872 -4.961

Bonds of each atom but hydrogen, with their lengths:
C2: F10 2.650, H13 2.070, C14 2.828, C27 2.873
C3: Si7 3.535, H9 2.063, H19 2.064, H24 2.060
Si7: C3 3.535, C16 3.535, C20 3.525, C27 3.573
C8: H6 2.047, C14 2.520, C18 2.834
F10: C2 2.650
C14: C2 2.828, C8 2.520, H17 2.046
C16: H1 2.063, H5 2.062, Si7 3.535, H12 2.063
C18: C8 2.834, H11 2.067, C23 2.883, H28 2.063
C20: Si7 3.525, H15 2.057, H21 2.061, H25 2.060
C23: C18 2.883, H22 2.068, H26 2.061, C27 2.904
C27: C2 2.873, H4 2.074, Si7 3.573, C23 2.904

Double bond: C8=C14

SMILES: C[Si](C)(C)[C@H]1CCC=C[C@@H]1F

Atoms in the order of the SMILES: C20, Si7, C16, C3, C27, C23, C18, C8, C14, C2, F10


Positions:
C1 2.859 -1.953 -2.149
C2 6.518 0.201 -0.504
C3 5.433 2.507 -1.147
S4 -5.174 -1.874 4.838
H5 -4.176 2.119 2.975
H6 6.431 4.249 -0.771
C7 3.067 2.574 -2.286
C8 1.750 0.347 -2.797
C9 5.229 -2.030 -1.011
C10 -0.850 0.457 -3.949
H11 2.239 4.374 -2.799
H12 8.359 0.145 0.379
H13 -0.638 -2.539 4.799
H14 -3.880 -2.407 -0.618
H15 1.861 -3.695 -2.540
C16 -2.819 1.255 -1.998
C17 -2.019 -1.756 6.105
C18 -3.152 -0.630 0.135
Br19 -6.052 1.752 -3.751
H20 -1.502 0.174 6.593
H21 -2.026 -2.894 7.816
H22 6.065 -3.829 -0.526
H23 -2.367 3.121 -1.257
H24 -1.379 -1.383 -4.714
H25 -0.877 1.806 -5.505
H26 -1.270 -1.009 0.895
C27 -4.859 0.313 2.244
H28 -6.772 0.610 1.546

Bonds of each atom but hydrogen, with their lengths:
C1: C8 2.634, C9 2.630, H15 2.045
C2: C3 2.628, C9 2.626, H12 2.043
C3: C2 2.628, H6 2.043, C7 2.627
S4: C17 3.402, C27 3.407
C7: C3 2.627, C8 2.637, H11 2.047
C8: C1 2.634, C7 2.637, C10 2.846
C9: C1 2.630, C2 2.626, H22 2.042
C10: C8 2.846, C16 2.884, H24 2.062, H25 2.060
C16: C10 2.884, C18 2.866, Br19 3.711, H23 2.058
C17: S4 3.402, H13 2.056, H20 2.057, H21 2.055
C18: H14 2.063, C16 2.866, H26 2.065, C27 2.872
Br19: C16 3.711
C27: S4 3.407, H5 2.065, C18 2.872, H28 2.058

Aromatic bonds: C1:C8, C1:C9, C2:C3, C2:C9, C3:C7, C7:C8

C16 [C@H]: H23, Br19, C10 anticlockwise seen from C18

SMILES: CSCC[C@H](Br)Cc1ccccc1

Atoms in the order of the SMILES: C17, S4, C27, C18, C16, Br19, C10, C8, C1, C9, C2, C3, C7


Positions:
H1 0.720 3.797 -4.616
C2 -4.025 -0.178 1.562
F3 -1.685 0.877 -4.357
H4 -4.732 0.088 3.476
H5 -5.172 -1.636 0.676
H6 2.099 0.775 -4.076
C7 0.430 2.500 -0.766
N8 -1.456 -1.100 1.710
C9 0.542 2.026 -3.586
H10 -4.261 1.568 0.496
F11 2.684 -3.207 4.315
F12 1.949 -5.044 0.761
H13 -1.198 3.672 -0.330
F14 5.660 -3.639 1.595
C15 3.207 -3.188 1.869
C16 0.328 0.071 0.696
O17 2.775 -0.900 0.779
H18 2.130 3.517 -0.206

Bonds of each atom but hydrogen, with their lengths:
C2: H4 2.058, H5 2.056, N8 2.733, H10 2.059
F3: C9 2.622
C7: C9 2.862, H13 2.053, C16 2.837, H18 2.059
N8: C2 2.733, C16 2.363
C9: H1 2.056, F3 2.622, H6 2.057, C7 2.862
F11: C15 2.501
F12: C15 2.501
F14: C15 2.509
C15: F11 2.501, F12 2.501, F14 2.509, O17 2.571
C16: C7 2.837, N8 2.363, O17 2.634
O17: C15 2.571, C16 2.634

Double bond: N8=C16

N8=C16 E: C2 and O17 on opposite sides

SMILES: C/N=C(\CCF)OC(F)(F)F

Atoms in the order of the SMILES: C2, N8, C16, C7, C9, F3, O17, C15, F12, F14, F11


Positions:
C1 1.943 1.896 -0.014
N2 4.870 3.350 -3.085
O3 5.498 -0.647 -1.305
H4 -2.220 -2.430 -6.235
H5 4.806 -2.335 -1.456
H6 -2.364 -4.889 -3.930
H7 3.375 -0.317 -5.949
O8 2.263 -4.339 -2.973
C9 -1.681 2.312 3.840
H10 3.108 2.581 1.549
C11 -1.803 -2.948 -4.283
C12 0.963 -2.616 -3.762
C13 -4.961 0.267 6.285
C14 -4.487 -1.988 5.009
C15 -3.555 2.397 5.693
O16 0.537 -0.249 0.731
H17 5.939 4.089 -1.678
H18 -2.226 -3.841 2.167
H19 -6.406 0.355 7.722
H20 0.651 1.296 -4.898
H21 6.094 2.872 -4.477
C22 2.106 -0.049 -4.342
H23 0.685 3.401 -0.654
C24 -2.633 -2.106 3.166
H25 -5.565 -3.663 5.455
H26 -0.602 3.989 3.413
C27 3.665 1.084 -2.175
H28 -2.868 -1.672 -3.064
H29 -3.897 4.156 6.674
C30 -1.232 0.051 2.577

Bonds of each atom but hydrogen, with their lengths:
C1: H10 2.066, O16 2.671, H23 2.063, C27 2.880
N2: H17 1.915, H21 1.914, C27 2.723
O3: H5 1.831, C27 2.667
O8: C12 2.298
C9: C15 2.637, H26 2.039, C30 2.628
C11: H4 2.062, H6 2.051, C12 2.834, H28 2.061
C12: O8 2.298, C11 2.834, C22 2.869
C13: C14 2.634, C15 2.620, H19 2.040
C14: C13 2.634, C24 2.617, H25 2.041
C15: C9 2.637, C13 2.620, H29 2.043
O16: C1 2.671, C30 2.574
C22: H7 2.065, C12 2.869, H20 2.058, C27 2.900
C24: C14 2.617, H18 2.043, C30 2.639
C27: C1 2.880, N2 2.723, O3 2.667, C22 2.900
C30: C9 2.628, O16 2.574, C24 2.639

Double bond: O8=C12
Aromatic bonds: C9:C15, C9:C30, C13:C14, C13:C15, C14:C24, C24:C30

SMILES: CC(=O)C[C@](N)(O)COc1ccccc1

Atoms in the order of the SMILES: C11, C12, O8, C22, C27, N2, O3, C1, O16, C30, C9, C15, C13, C14, C24


Positions:
C1 -1.446 -7.115 -5.411
C2 0.746 5.919 4.460
H3 0.813 -3.132 2.480
H4 -2.923 -7.530 -4.035
C5 0.656 0.216 0.223
C6 -0.426 -0.457 -4.171
C7 -0.137 -4.023 -1.348
N8 -2.761 2.841 4.763
O9 3.181 5.765 3.722
O10 -2.090 1.514 6.528
C11 0.191 1.149 -2.209
H12 0.335 -7.941 -4.782
C13 3.519 3.722 1.958
H14 -0.257 -6.022 -0.969
C15 -0.740 3.856 3.085
H16 -0.795 0.254 -6.048
C17 0.479 -2.371 0.611
C18 -0.593 -3.060 -3.750
H19 1.653 0.826 4.077
H20 5.327 2.842 2.359
O21 -0.044 7.438 5.919
H22 -1.704 4.661 1.457
H23 0.297 3.158 -2.586
H24 3.537 4.496 0.051
O25 -4.928 3.423 4.257
C26 1.279 1.941 2.385
O27 -1.206 -4.477 -5.794
H28 -1.965 -7.904 -7.229

Bonds of each atom but hydrogen, with their lengths:
C1: H4 2.061, H12 2.062, O27 2.676, H28 2.049
C2: O9 2.549, C15 2.890, O21 2.249
C5: C11 2.646, C17 2.622, C26 2.835
C6: C11 2.609, H16 2.041, C18 2.642
C7: H14 2.038, C17 2.636, C18 2.628
N8: O10 2.308, C15 2.816, O25 2.300
O9: C2 2.549, C13 2.720
O10: N8 2.308
C11: C5 2.646, C6 2.609, H23 2.047
C13: O9 2.720, H20 2.050, H24 2.058, C26 2.893
C15: C2 2.890, N8 2.816, H22 2.056, C26 2.869
C17: H3 2.045, C5 2.622, C7 2.636
C18: C6 2.642, C7 2.628, O27 2.562
O21: C2 2.249
O25: N8 2.300
C26: C5 2.835, C13 2.893, C15 2.869, H19 2.061
O27: C1 2.676, C18 2.562

Double bonds: C2=O21, N8=O10
Aromatic bonds: C5:C11, C5:C17, C6:C11, C6:C18, C7:C17, C7:C18

SMILES: COc1ccc([C@H]2COC(=O)[C@@H]2[N+](=O)[O-])cc1

Atoms in the order of the SMILES: C1, O27, C18, C7, C17, C5, C26, C13, O9, C2, O21, C15, N8, O10, O25, C11, C6


Positions:
H1 7.580 -0.759 -4.446
F2 -7.665 -5.013 4.333
C3 2.403 3.787 2.953
C4 -3.945 1.691 0.160
C5 -7.192 -4.434 1.910
H6 3.328 3.170 -4.197
C7 -1.578 1.388 1.278
H8 -7.612 0.087 -0.520
H9 -2.521 -4.423 3.853
C10 -1.092 -0.838 2.616
H11 -4.350 3.408 -0.875
H12 6.608 3.872 -4.020
C13 -5.788 -0.171 0.354
H14 0.734 -1.104 3.497
C15 -5.268 -2.373 1.682
C16 -2.914 -2.706 2.816
H17 -0.301 5.036 -0.059
C18 3.143 2.741 0.869
H19 4.696 -0.915 -6.140
H20 2.771 4.455 4.834
H21 2.318 -1.322 -2.076
C22 5.165 2.480 -3.574
H23 5.121 -2.742 -0.893
F24 -6.408 -6.577 0.805
C25 4.357 -1.109 -1.880
C26 4.998 1.543 -0.803
F27 -9.398 -3.818 0.849
H28 6.864 1.535 0.072
C29 0.367 3.402 0.996
C30 5.578 -0.287 -4.396

Bonds of each atom but hydrogen, with their lengths:
F2: C5 2.536
C3: C18 2.446, H20 2.030, C29 2.850
C4: C7 2.635, H11 2.045, C13 2.627
C5: F2 2.536, C15 2.829, F24 2.535, F27 2.524
C7: C4 2.635, C10 2.642, C29 2.814
C10: C7 2.642, H14 2.045, C16 2.617
C13: C4 2.627, H8 2.039, C15 2.624
C15: C5 2.829, C13 2.624, C16 2.634
C16: H9 2.044, C10 2.617, C15 2.634
C18: C3 2.446, C26 2.770, C29 2.856
C22: H6 2.059, H12 2.054, C26 2.930, C30 2.916
F24: C5 2.535
C25: H21 2.059, H23 2.055, C26 2.933, C30 2.915
C26: C18 2.770, C22 2.930, C25 2.933, H28 2.061
F27: C5 2.524
C29: C3 2.850, C7 2.814, H17 2.057, C18 2.856
C30: H1 2.057, H19 2.053, C22 2.916, C25 2.915

Double bond: C3=C18
Aromatic bonds: C4:C7, C4:C13, C7:C10, C10:C16, C13:C15, C15:C16

SMILES: FC(F)(F)c1ccc([C@H]2C=C2C2CCC2)cc1

Atoms in the order of the SMILES: F27, C5, F24, F2, C15, C13, C4, C7, C29, C3, C18, C26, C22, C30, C25, C10, C16